Isomers of C11H14N2S (computed, isolated molecules, 298.15 K, ±1 kJ/mol):

isomer                            ΔH relative to the lowest isomer listed (kJ/mol)
c1cc2c(nn1)[C@@H]1CCCC[C@H]1SC2   0.4
c1cc2c(nn1)[C@@H]1CCCC[C@@H]1SC2  0.0